Computed electron affinities of radicals (gas phase, 298.15 K, ±0.5 kcal/mol)

| radical | anion | electron affinity (kcal/mol) |
| --- | --- | --- |
| CN(C)COC(=O)[C](N)C#N | CN(C)COC(=O)[C-](N)C#N | 48.3 |
| CN(C)COC(=O)C([NH])C#N | CN(C)COC(=O)C([NH-])C#N | 47.7 |
| CN(C)COC(=O)[C](N)C(N)=O | CN(C)COC(=O)[C-](N)C(N)=O | 37.2 |
| CN(C)COC(=O)C([NH])C(N)=O | CN(C)COC(=O)C([NH-])C(N)=O | 43.5 |
| CN(C)COC(=O)C(N)C([NH])=O | CN(C)COC(=O)C(N)C([NH-])=O | 72.9 |
| CN(C)COC(=O)[C](N)C1CC1 | CN(C)COC(=O)[C-](N)C1CC1 | 28.8 |
| CN(C)COC(=O)C([NH])C1CC1 | CN(C)COC(=O)C([NH-])C1CC1 | 33.6 |
| CN(C)COC(=O)[C](N)C=O | CN(C)COC(=O)[C-](N)C=O | 45.8 |
| CN(C)COC(=O)C([NH])C=O | CN(C)COC(=O)C([NH-])C=O | 39.7 |
| CN(C)COC(=O)[C](N)Cc1ccccc1 | CN(C)COC(=O)[C-](N)Cc1ccccc1 | 29.6 |
| CN(C)COC(=O)C([NH])Cc1ccccc1 | CN(C)COC(=O)C([NH-])Cc1ccccc1 | 32.2 |
| CN(C)COC(=O)[C](N)N | CN(C)COC(=O)[C-](N)N | 19.5 |
| CN(C)COC(=O)C([NH])N | CN(C)COC(=O)C([NH-])N | 35.4 |
| CN(C)COC(=O)[C](N)O | CN(C)COC(=O)[C-](N)O | 17.7 |
| CN(C)COC(=O)C([NH])O | CN(C)COC(=O)C([NH-])O | 39.8 |
| CN(C)COC(=O)C(N)[O] | CN(C)COC(=O)C(N)[O-] | 61.6 |
| CN(C)COC(=O)[C](N)c1ccccc1 | CN(C)COC(=O)[C-](N)c1ccccc1 | 36.5 |
| CN(C)COC(=O)C([NH])c1ccccc1 | CN(C)COC(=O)C([NH-])c1ccccc1 | 35.4 |